Interaction energies of N[C@@](O)(Cl)C[SiH3] and fluorobenzene, Fc1ccccc1, Si···C, computed (gas phase, molecules kept rigid in the shapes that they have in contact, zero with the same shapes far apart, from a machine-learned potential, ±0.4 kJ/mol):

distance (Å)  energy (kJ/mol)
3.33          -10
3.53          -18
3.73          -20
3.93          -19
4.13          -17
4.43          -13
4.73          -10
5.23          -6
5.73          -4
6.73          -2
7.73          -1
9.73          0